**Computed effects of one substituent (isolated molecules, 298.15 K, ±2 kJ/mol)**

Bond dissociation enthalpy

substituent: molecule; product; bond dissociation enthalpy (kJ/mol)
- vinyl: C=CCCCC(=O)O; [CH2]C=C + [CH2]CC(=O)O; 314.7
- dimethylamino: CN(C)CCCC(=O)O; [CH2]N(C)C + [CH2]CC(=O)O; 344.7
- cyclopropyl: O=C(O)CCCC1CC1; [CH2]CC(=O)O + [CH2]C1CC1; 363.3
- carboxymethyl: O=C(O)CCCCC(=O)O; [CH2]CC(=O)O + [CH2]CC(=O)O; 371.3
- methyl: CCCCC(=O)O; [CH2]C + [CH2]CC(=O)O; 371.9
- H: CCCC(=O)O; [CH3] + [CH2]CC(=O)O; 375.6
- methoxymethyl: COCCCCC(=O)O; [CH2]COC + [CH2]CC(=O)O; 378.8
- cyanomethyl: N#CCCCCC(=O)O; [CH2]CC#N + [CH2]CC(=O)O; 379.0
- propargyl: C#CCCCCC(=O)O; C#CC[CH2] + [CH2]CC(=O)O; 379.2
- nitro: O=C(O)CCC[N+](=O)[O-]; [CH2]CC(=O)O + [CH2][N+](=O)[O-]; 382.0
- methylsulfinyl: CS(=O)CCCC(=O)O; [CH2]S(C)=O + [CH2]CC(=O)O; 383.3
- trifluoromethyl: O=C(O)CCCC(F)(F)F; [CH2]CC(=O)O + [CH2]C(F)(F)F; 389.3

- tert-butyl: CC(C)(C)CC(=S)OCC(=O)O; CC(C)(C)C[C]=S + [O]CC(=O)O; 399.8
- H: CC(=S)OCC(=O)O; C[C]=S + [O]CC(=O)O; 400.8
- dimethylphosphino: CP(C)CC(=S)OCC(=O)O; CP(C)C[C]=S + [O]CC(=O)O; 402.2
- ethyl: CCCC(=S)OCC(=O)O; CCC[C]=S + [O]CC(=O)O; 403.5
- mercapto: O=C(O)COC(=S)CS; [O]CC(=O)O + S=[C]CS; 403.7
- 4-(trifluoromethyl)phenyl: O=C(O)COC(=S)Cc1ccc(C(F)(F)F)cc1; [O]CC(=O)O + FC(F)(F)c1ccc(C[C]=S)cc1; 404.4
- methoxymethyl: COCCC(=S)OCC(=O)O; COCC[C]=S + [O]CC(=O)O; 411.0

Deprotonation enthalpy

substituent: molecule; product; deprotonation enthalpy (kJ/mol)
- methylsulfonyl: CS(=O)(=O)CC(O)CO[N+](=O)[O-]; CS(=O)(=O)CC([O-])CO[N+](=O)[O-]; 1446.6
- chloro: O=[N+]([O-])OCC(O)CCl; O=[N+]([O-])OCC([O-])CCl; 1476.0
- phenyl: O=[N+]([O-])OCC(O)Cc1ccccc1; O=[N+]([O-])OCC([O-])Cc1ccccc1; 1487.1
- amino: NCC(O)CO[N+](=O)[O-]; NCC([O-])CO[N+](=O)[O-]; 1500.1
- aminomethyl: NCCC(O)CO[N+](=O)[O-]; NCCC([O-])CO[N+](=O)[O-]; 1511.1
- methoxy: COCC(O)CO[N+](=O)[O-]; COCC([O-])CO[N+](=O)[O-]; 1512.6
- H: CC(O)CO[N+](=O)[O-]; CC([O-])CO[N+](=O)[O-]; 1512.7